Calculated positions (Å) and forces (kcal/mol/Å, ±0.2), one bond to hydrogen stretched or pressed. Atoms in the order of the SMILES, hydrogens last

| molecule | bond | relaxed length (Å) | length (Å) | force on H, away from its neighbour (kcal/mol/Å) | energy above the relaxed shape (kcal/mol) |
| --- | --- | --- | --- | --- | --- |
| OOC[SiH3] | Si4–H8 | 1.475 | 1.358 | 65.0 | 3.5 |

OOC[SiH3]

atom x y z Fx Fy Fz
O1 2.209 -0.933 -0.607 0.2 -0.1 0.1
O2 1.182 -0.417 0.296 0.0 -0.1 -0.3
C3 0.045 -0.157 -0.498 0.5 -0.1 0.9
Si4 -1.312 0.445 0.667 50.1 -12.3 35.4
H5 2.905 -0.288 -0.443 0.1 0.0 -0.1
H6 0.264 0.603 -1.254 0.2 0.2 -0.2
H7 -0.276 -1.066 -1.013 0.0 -0.2 -0.1
H8 -2.402 0.714 -0.097 -52.2 12.8 -36.6
H9 -0.880 1.672 1.359 0.6 0.1 0.4
H10 -1.640 -0.596 1.656 0.5 -0.3 0.5